Computed geometry and vibrations of CC(C)[C@@H]1C[C@H](Cl)N(C=O)C1, C8H14ClNO (isolated molecules, Å, at the energy minimum)

Frequencies (harmonic, cm-1): 33, 51, 83, 134, 139, 215, 230, 247, 279, 301, 310, 345, 388, 441, 471, 542, 567, 675, 767, 858, 899, 911, 920, 933, 975, 985, 1018, 1027, 1071, 1092, 1154, 1177, 1184, 1208, 1245, 1253, 1290, 1300, 1319, 1323, 1349, 1361, 1370, 1408, 1410, 1424, 1426, 1444, 1493, 1495, 1502, 1513, 1519, 1524, 1756, 2996, 3004, 3016, 3028, 3029, 3033, 3067, 3102, 3106, 3114, 3116, 3118, 3134, 3140
Zero-point energy: 134.9 kcal/mol
Entropy at 298.15 K (vibrations below 60 cm^-1 counted as 60): 452.4 J/(mol K)
Rotational constants (GHz): 1.292, 0.617, 0.448

25
C8H14ClNO
H -0.251 -1.972 -2.177
O 0.665 2.161 3.295
H 0.953 -0.824 -2.767
H -1.612 -0.104 -1.277
C 0.720 0.956 3.176
H 0.608 1.714 -2.320
C -0.560 0.082 -1.518
C -0.106 -0.955 -2.539
H 1.357 -1.514 2.277
H -0.662 -0.849 -3.470
H 1.131 0.293 3.951
H -0.935 -1.761 0.375
C 0.092 -1.408 0.467
C 0.229 -0.043 -0.221
Cl -0.789 -2.025 3.010
C -0.436 1.487 -2.096
C 0.392 -1.143 1.944
H 0.749 -2.173 0.063
H -1.306 0.999 0.913
C -0.215 0.918 0.881
H 1.287 0.149 -0.431
H -1.003 1.576 -3.023
H -0.804 2.245 -1.405
H 0.204 1.918 0.812
N 0.292 0.274 2.082